**Vibrations (calculated, gas phase, harmonic)**

**CC(C)(C)[C@H](OC(F)(F)F)[Si](C)(C)c1csnn1, C10H17F3N2OSSi**

Harmonic vibrations (cm^-1): 21, 32, 38, 53, 65, 89, 103, 150, 159, 170, 194, 197, 207, 217, 224, 246, 253, 259, 286, 287, 301, 330, 341, 384, 403, 426, 463, 480, 512, 518, 572, 619, 625, 660, 677, 682, 702, 734, 767, 775, 796, 803, 814, 832, 865, 883, 894, 943, 956, 958, 964, 966, 1032, 1043, 1064, 1089, 1168, 1189, 1233, 1248, 1266, 1281, 1285, 1292, 1296, 1302, 1310, 1371, 1404, 1405, 1434, 1448, 1461, 1461, 1469, 1476, 1488, 1491, 1497, 1512, 1517, 1528, 3028, 3029, 3032, 3035, 3035, 3045, 3105, 3106, 3107, 3110, 3117, 3117, 3125, 3135, 3137, 3141, 3248
Zero-point energy: 7.291 eV
Entropy at 298.15 K (vibrations below 60 cm^-1 counted as 60): 617.8 J/(mol K)
Rotational constants (GHz): 0.543, 0.220, 0.205

**CC(C)(C)[C@H](O[C@H]1Cc2n[nH]nc21)C(F)F, C10H15F2N3O**

Harmonic vibrations (cm^-1): 21, 33, 46, 66, 110, 120, 172, 198, 232, 239, 267, 282, 291, 309, 329, 356, 375, 396, 420, 489, 493, 523, 546, 563, 608, 682, 692, 758, 778, 804, 881, 947, 956, 959, 968, 978, 1010, 1031, 1044, 1077, 1100, 1106, 1116, 1121, 1131, 1132, 1161, 1183, 1222, 1235, 1256, 1265, 1298, 1322, 1349, 1373, 1398, 1402, 1406, 1420, 1435, 1444, 1451, 1481, 1488, 1496, 1497, 1503, 1515, 1516, 1531, 1542, 3023, 3032, 3034, 3039, 3085, 3088, 3103, 3104, 3109, 3119, 3122, 3130, 3146, 3151, 3680
Zero-point energy: 6.876 eV
Entropy at 298.15 K (vibrations below 60 cm^-1 counted as 60): 523.0 J/(mol K)
Rotational constants (GHz): 0.880, 0.345, 0.303

**CC(C)(C)[C@H](O/C=C/C=N\O)c1nc(Br)ns1, C10H14BrN3O2S**

Harmonic vibrations (cm^-1): 15, 32, 41, 60, 76, 88, 121, 163, 175, 188, 211, 227, 252, 262, 270, 285, 298, 304, 324, 339, 363, 389, 405, 427, 461, 529, 565, 599, 628, 688, 708, 731, 740, 807, 828, 847, 901, 916, 926, 952, 958, 964, 969, 979, 1009, 1053, 1072, 1177, 1203, 1219, 1232, 1244, 1268, 1282, 1295, 1333, 1338, 1354, 1366, 1399, 1404, 1408, 1409, 1436, 1486, 1490, 1496, 1512, 1512, 1519, 1528, 1662, 1698, 3034, 3037, 3040, 3046, 3108, 3112, 3115, 3124, 3127, 3130, 3176, 3193, 3232, 3851
Zero-point energy: 6.493 eV
Entropy at 298.15 K (vibrations below 60 cm^-1 counted as 60): 582.5 J/(mol K)
Rotational constants (GHz): 0.336, 0.237, 0.166

**CC(C)(C)[C@H](OCO)c1ccccc1, C12H18O2**

Harmonic vibrations (cm^-1): 45, 55, 67, 91, 116, 185, 210, 234, 259, 266, 279, 299, 302, 345, 363, 390, 406, 415, 454, 510, 557, 596, 626, 658, 715, 756, 810, 849, 866, 932, 949, 955, 958, 965, 993, 1000, 1008, 1018, 1044, 1049, 1056, 1060, 1088, 1102, 1140, 1172, 1197, 1223, 1235, 1265, 1287, 1309, 1314, 1349, 1369, 1390, 1395, 1398, 1401, 1428, 1448, 1484, 1487, 1494, 1497, 1509, 1512, 1529, 1530, 1531, 1632, 1652, 3020, 3026, 3029, 3035, 3050, 3097, 3101, 3107, 3108, 3116, 3122, 3126, 3171, 3182, 3192, 3200, 3208, 3832
Zero-point energy: 7.613 eV
Entropy at 298.15 K (vibrations below 60 cm^-1 counted as 60): 496.0 J/(mol K)
Rotational constants (GHz): 0.904, 0.542, 0.434